**Enthalpies of homolysis (computed, isolated molecules, 298.15 K, ±0.5 kcal/mol)**

C#Cc1cnccc1Cc1ccccc1

bond: radicals formed | enthalpy of homolysis (kcal/mol)
- C-C: [C]#C + [c]1cnccc1Cc1ccccc1 | 140.9
- C-C: C#Cc1[c]ccnc1 + [CH2]c1ccccc1 (benzyl radical) | 93.1
- C-C: C#Cc1cnccc1[CH2] + [c]1ccccc1 (phenyl radical) | 91.4
- C-H: [C]#Cc1cnccc1Cc1ccccc1 + [H] (hydrogen atom) | 130.9
- C-H: C#Cc1[c]nccc1Cc1ccccc1 + [H] (hydrogen atom) | 108.2
- C-H: C#Cc1cn[c]cc1Cc1ccccc1 + [H] (hydrogen atom) | 107.7
- C-H: C#Cc1cnc[c]c1Cc1ccccc1 + [H] (hydrogen atom) | 113.6
- C-H: C#Cc1cnccc1[CH]c1ccccc1 + [H] (hydrogen atom) | 83.6
- C-H: C#Cc1cnccc1Cc1[c]cccc1 + [H] (hydrogen atom) | 112.8
- C-H: C#Cc1cnccc1Cc1c[c]ccc1 + [H] (hydrogen atom) | 112.7
- C-H: C#Cc1cnccc1Cc1cc[c]cc1 + [H] (hydrogen atom) | 113.0

C(=Nc1ccc(CNc2ccccc2)cc1)n1cncn1

- C-N: [N]=Cn1cncn1 + [c]1ccc(CNc2ccccc2)cc1 | 98.5
- C-C: [c]1ccc(N=Cn2cncn2)cc1 + [CH2]Nc1ccccc1 | 94.8
- C-N: [CH2]c1ccc(N=Cn2cncn2)cc1 + [NH]c1ccccc1 | 60.2
- C-N: [NH]Cc1ccc(N=Cn2cncn2)cc1 + [c]1ccccc1 (phenyl radical) | 101.1
- C-N: [CH]=Nc1ccc(CNc2ccccc2)cc1 + C1=NC=N[N]1 | 100.8
- C-H: [C](=Nc1ccc(CNc2ccccc2)cc1)n1cncn1 + [H] (hydrogen atom) | 103.0
- C-H: [c]1cc(CNc2ccccc2)ccc1N=Cn1cncn1 + [H] (hydrogen atom) | 114.3
- C-H: [c]1cc(N=Cn2cncn2)ccc1CNc1ccccc1 + [H] (hydrogen atom) | 112.6
- C-H: [CH](Nc1ccccc1)c1ccc(N=Cn2cncn2)cc1 + [H] (hydrogen atom) | 82.3
- N-H: C(=Nc1ccc(C[N]c2ccccc2)cc1)n1cncn1 + [H] (hydrogen atom) | 89.6
- C-H: [c]1ccccc1NCc1ccc(N=Cn2cncn2)cc1 + [H] (hydrogen atom) | 112.7
- C-H: [c]1cccc(NCc2ccc(N=Cn3cncn3)cc2)c1 + [H] (hydrogen atom) | 112.4
- C-H: [c]1ccc(NCc2ccc(N=Cn3cncn3)cc2)cc1 + [H] (hydrogen atom) | 113.7
- C-H: [c]1ncnn1C=Nc1ccc(CNc2ccccc2)cc1 + [H] (hydrogen atom) | 119.6
- C-H: [c]1ncn(C=Nc2ccc(CNc3ccccc3)cc2)n1 + [H] (hydrogen atom) | 119.0

ON=CC1CC1B(O)O

- N-O: [OH] (hydroxyl radical) + [N]=CC1CC1B(O)O | 61.9
- C-C: [CH]=NO + OB(O)C1[CH]C1 | 106.7
- C-B: ON=CC1[CH]C1 + O[B]O | 114.5
- B-O: O[B]C1CC1C=NO + [OH] (hydroxyl radical) | 149.4
- O-H: [O]N=CC1CC1B(O)O + [H] (hydrogen atom) | 85.6
- C-H: ON=[C]C1CC1B(O)O + [H] (hydrogen atom) | 104.1
- C-H: ON=C[C]1CC1B(O)O + [H] (hydrogen atom) | 96.8
- C-H: ON=CC1[CH]C1B(O)O + [H] (hydrogen atom) | 109.3
- C-H: ON=CC1C[C]1B(O)O + [H] (hydrogen atom) | 103.5
- O-H: [O]B(O)C1CC1C=NO + [H] (hydrogen atom) | 115.5

NCCCBr

- C-N: [NH2] (amino radical) + [CH2]CCBr | 86.4
- C-C: [CH2]N + [CH2]CBr | 80.8
- C-C: [CH2]CN + [CH2]Br | 90.7
- C-Br: [CH2]CCN + [Br] (bromine atom) | 72.0
- N-H: [NH]CCCBr + [H] (hydrogen atom) | 99.3
- C-H: N[CH]CCBr + [H] (hydrogen atom) | 91.9
- C-H: NC[CH]CBr + [H] (hydrogen atom) | 96.7
- C-H: NCC[CH]Br + [H] (hydrogen atom) | 98.8